Reaction enthalpies from bond strengths (computed, gas phase, 298.15 K, bond dissociation enthalpies in kJ/mol, machine-learned potential, ±2 kJ/mol)

O=C1OC(C(F)(F)F)CC1F + hydrogen sulfide, S → O=C1OC(C(F)(F)F)CC1S + hydrogen fluoride, F: ΔH -43 kJ/mol
  broken: C-F in O=C1OC(C(F)(F)F)CC1F 430, S-H in hydrogen sulfide, S 380
  formed: C-S in O=C1OC(C(F)(F)F)CC1S 283, F-H in hydrogen fluoride, F 570